# Computed geometry of C1C[C@@H]2CNC[C@H]3OCNC[C@]23CCN1, C11H21N3O (gas phase, Å, at the energy minimum)

36
C1C[C@@H]2CNC[C@H]3OCNC[C@]23CCN1
C -0.536 0.598 1.581
H 0.490 2.885 2.012
C -0.804 -0.249 -2.141
H -1.163 -1.367 2.198
C -1.584 -0.367 2.083
H -1.067 1.536 1.358
H 2.551 -0.739 -1.041
H -3.484 0.129 1.512
O 0.455 0.906 2.542
C 0.846 1.369 -0.238
H 0.526 -1.882 0.927
N 0.996 -1.959 -1.810
N -2.711 -0.395 1.131
H 0.118 2.159 -0.447
H -1.080 -1.497 -0.468
C 0.509 -0.868 -2.651
H -1.938 -0.049 3.062
H 1.404 1.198 -1.155
C 1.183 2.039 2.065
C -1.034 -0.421 -0.645
C 0.104 0.116 0.264
H 1.277 -0.090 -2.755
C 1.851 -1.521 -0.707
C -2.393 0.110 -0.212
H -0.835 0.808 -2.420
H 2.573 1.246 0.840
C 1.086 -1.037 0.521
H 1.811 -0.754 1.285
H 0.340 -1.268 -3.650
H -2.406 1.207 -0.279
H 1.521 -2.600 -2.385
H -3.158 -0.257 -0.898
H 1.955 2.241 2.802
H -1.642 -0.729 -2.651
H 2.457 -2.375 -0.403
N 1.784 1.874 0.770

Rotational constants (GHz): 0.824, 0.612, 0.453